Computed reaction energies (isolated molecules, 298.15 K, from a machine-learned potential, ±3 kJ/mol):

reaction: type, reaction enthalpy (kJ/mol)
C#CC(Cl)C1NC1C(N)=O + Cl (hydrogen chloride) = C#CCC1NC1C(N)=O + ClCl (chlorine): reverse of the chlorination of a saturated carbon, 108
C#CCC1NC1C(Cl)C#N + Cl (hydrogen chloride) = C#CCC1NC1CC#N + ClCl (chlorine): reverse of the chlorination of a saturated carbon, 99
CC(C)(Cl)C1NC1CC#N = C=C(C)C1NC1CC#N + Cl (hydrogen chloride): reverse of the addition of hydrogen chloride to the C=C bond, 71
C=C(C)C1(Cl)NC1SC + Cl (hydrogen chloride) = C=C(C)C1NC1SC + ClCl (chlorine): reverse of the chlorination of a saturated carbon, 117
CC1(C2NC2c2ccc(F)cc2)CC=CCC1 = C=C(C)C1NC1c1ccc(F)cc1 + C=CC=C (1,3-butadiene): reverse of the Diels-Alder reaction with 1,3-butadiene, 162
N#CC1NC1C(Br)CBr = C=CC1NC1C#N + BrBr (bromine): reverse of the addition of bromine to the C=C bond, 112
BrCCC1NC1C1CCC1 = C=CC1NC1C1CCC1 + Br (hydrogen bromide): reverse of the addition of hydrogen bromide to the C=C bond, 73
C=CC1(Cl)NC1CO + Cl (hydrogen chloride) = C=CC1NC1CO + ClCl (chlorine): reverse of the chlorination of a saturated carbon, 121
CCC1NC1[Si](C)(C)C = C=CC1NC1[Si](C)(C)C + [H][H] (hydrogen): reverse of the hydrogenation of the C=C bond, 129
BrCC(Br)CC1NC1Br = C=CCC1NC1Br + BrBr (bromine): reverse of the addition of bromine to the C=C bond, 124
CC1NC1CC(Br)CBr = C=CCC1NC1C + BrBr (bromine): reverse of the addition of bromine to the C=C bond, 128
N#Cc1ccc(C2NC2CC2CC=CCC2)cc1 = C=CCC1NC1c1ccc(C#N)cc1 + C=CC=C (1,3-butadiene): reverse of the Diels-Alder reaction with 1,3-butadiene, 166